Computed bonds broken and formed (isolated molecules, 298.15 K, bond dissociation enthalpies in kJ/mol, from a machine-learned potential, ±2 kJ/mol):

C=CSC(C=C)c1ccco1 + BrBr → C=CSC(Br)C=C + Brc1ccco1; broken C-C in C=CSC(C=C)c1ccco1 387, Br-Br in BrBr 192; formed C-Br in C=CSC(Br)C=C 212, C-Br in Brc1ccco1 360; ΔH 579 - 572 = 7 kJ/mol

O=C(CC(O)CO)C[N+](=O)[O-] + ClCl → O=C(Cl)CC(O)CO + O=[N+]([O-])CCl; broken C-C in O=C(CC(O)CO)C[N+](=O)[O-] 337, Cl-Cl in ClCl 242; formed C-Cl in O=C(Cl)CC(O)CO 348, C-Cl in O=[N+]([O-])CCl 323; ΔH 579 - 671 = -92 kJ/mol

CS(=O)C1CCC1c1cccs1 + Cl → CS(=O)C1CCC1c1cc(Cl)cs1 + [H][H]; broken C-H in CS(=O)C1CCC1c1cccs1 483, Cl-H in Cl 431; formed C-Cl in CS(=O)C1CCC1c1cc(Cl)cs1 409, H-H in [H][H] 435; ΔH 914 - 844 = 70 kJ/mol